Conformers (computed, gas phase, atoms numbered as in the SMILES, hydrogens last, ±0.4 kJ/mol)

C[S@@](=O)CC(=N)OCC(F)(F)F:

conformer,shape,relative energy (kJ/mol)
1,C1-S2-C4-C5 -54°; S2-C4-C5-N6 -57°; C4-C5-O7-C8 -178°; C5-O7-C8-C9 177°; O7-C8-C9-F10 61°,0.00
2,C1-S2-C4-C5 -176°; S2-C4-C5-N6 44°; C4-C5-O7-C8 -178°; C5-O7-C8-C9 178°; O7-C8-C9-F10 180°; hydrogen bond N6-H···O3 2.20 Å,3.94
3,C1-S2-C4-C5 -55°; S2-C4-C5-N6 -51°; C4-C5-O7-C8 176°; C5-O7-C8-C9 -106°; O7-C8-C9-F10 -61°; hydrogen bond N6-H···O3 2.22 Å,4.74
4,C1-S2-C4-C5 67°; S2-C4-C5-N6 76°; C4-C5-O7-C8 177°; C5-O7-C8-C9 -173°; O7-C8-C9-F10 -61°,7.27
5,C1-S2-C4-C5 -176°; S2-C4-C5-N6 45°; C4-C5-O7-C8 -175°; C5-O7-C8-C9 105°; O7-C8-C9-F10 -179°; hydrogen bond N6-H···O3 2.20 Å,7.83

FC(F)(F)CCc1ccc(Cl)cc1:

conformer,shape,relative energy (kJ/mol)
1,F1-C2-C5-C6 -180°; C2-C5-C6-C7 180°; C5-C6-C7-C8 89°,0.00
2,F1-C2-C5-C6 66°; C2-C5-C6-C7 -71°; C5-C6-C7-C8 104°,4.90

CC[C@@H]1CNCC[C@@]1(/C=N/O)NO:

conformer,shape,relative energy (kJ/mol)
1,C1-C2-C3-C4 -73°; C7-C8-C9-N10 -5°; C9-N10-O11-H28 -179°; C7-C8-N12-O13 -52°; C8-N12-O13-H30 -122°; C2 on C3 equatorial; C9 on C8 axial; N12 on C8 equatorial,0.00
2,C1-C2-C3-C4 -72°; C7-C8-C9-N10 -4°; C9-N10-O11-H28 -179°; C7-C8-N12-O13 -69°; C8-N12-O13-H30 119°; C2 on C3 equatorial; C9 on C8 axial; N12 on C8 equatorial,4.37
3,C1-C2-C3-C4 -67°; C7-C8-C9-N10 143°; C9-N10-O11-H28 176°; C7-C8-N12-O13 -58°; C8-N12-O13-H30 121°; C2 on C3 equatorial; C9 on C8 axial; N12 on C8 equatorial,4.74
4,C1-C2-C3-C4 -57°; C7-C8-C9-N10 122°; C9-N10-O11-H28 180°; C7-C8-N12-O13 180°; C8-N12-O13-H30 62°; C2 on C3 axial; C9 on C8 equatorial; N12 on C8 axial; hydrogen bond O13-H···N10 2.05 Å,6.61
5,C1-C2-C3-C4 -159°; C7-C8-C9-N10 29°; C9-N10-O11-H28 180°; C7-C8-N12-O13 58°; C8-N12-O13-H30 118°; C2 on C3 equatorial; C9 on C8 axial; N12 on C8 equatorial,6.63

CC[C@@H]1CNCC[C@]1(/C=N\O)NO:

conformer,shape,relative energy (kJ/mol)
1,C1-C2-C3-C4 -73°; C7-C8-C9-N10 -64°; C9-N10-O11-H28 -177°; C7-C8-N12-O13 174°; C8-N12-O13-H30 123°; C2 on C3 axial; C9 on C8 axial; N12 on C8 equatorial; hydrogen bond N12-H···O11 2.15 Å,0.00
2,C1-C2-C3-C4 -65°; C7-C8-C9-N10 -145°; C9-N10-O11-H28 -3°; C7-C8-N12-O13 51°; C8-N12-O13-H30 105°; C2 on C3 equatorial; C9 on C8 equatorial; N12 on C8 axial,2.59
3,C1-C2-C3-C4 -67°; C7-C8-C9-N10 -150°; C9-N10-O11-H28 175°; C7-C8-N12-O13 64°; C8-N12-O13-H30 -123°; C2 on C3 equatorial; C9 on C8 equatorial; N12 on C8 axial; hydrogen bond N12-H···O11 2.08 Å,3.50
4,C1-C2-C3-C4 -174°; C7-C8-C9-N10 -70°; C9-N10-O11-H28 -176°; C7-C8-N12-O13 159°; C8-N12-O13-H30 127°; C2 on C3 equatorial; C9 on C8 equatorial; N12 on C8 axial; hydrogen bond N12-H···O11 2.16 Å,8.58
5,C1-C2-C3-C4 -175°; C7-C8-C9-N10 63°; C9-N10-O11-H28 -179°; C7-C8-N12-O13 47°; C8-N12-O13-H30 132°; C2 on C3 equatorial; C9 on C8 equatorial; N12 on C8 axial,8.77

CC#CCN=C=N:

conformer,shape,relative energy (kJ/mol)
1,C3-C4-N5-C6 -1°,0.00
2,C3-C4-N5-C6 0°,0.09
3,C3-C4-N5-C6 -1°,0.11

13
CC#CCN=C=N conformer 1, 0.00 kJ/mol
C 2.3728 -0.9185 0.0128
C 1.0047 -0.6280 -0.4029
C -0.1233 -0.3863 -0.7537
C -1.4964 -0.0451 -1.1195
N -2.1635 0.8492 -0.1763
C -1.6596 1.2842 0.8429
N -1.2096 1.8893 1.8111
H 2.6544 -0.2895 0.8549
H 3.0702 -0.7284 -0.8004
H 2.4726 -1.9591 0.3145
H -2.1010 -0.9471 -1.2001
H -1.5163 0.4390 -2.0948
H -1.3048 1.4402 2.7113

13
CC#CCN=C=N conformer 2, 0.09 kJ/mol
C -2.1903 1.2527 0.3359
C -0.7762 0.9735 0.1093
C 0.3954 0.7520 -0.0709
C 1.8018 0.4109 -0.2743
N 2.0823 -1.0224 -0.2433
C 1.2475 -1.8896 -0.0613
N 0.5245 -2.8302 0.2526
H -2.3525 2.3207 0.4673
H -2.7903 0.9183 -0.5078
H -2.5414 0.7416 1.2300
H 2.4161 0.8786 0.4937
H 2.1479 0.7922 -1.2338
H 0.0351 -3.2982 -0.4973

13
CC#CCN=C=N conformer 3, 0.11 kJ/mol
C -1.6056 1.2866 1.5013
C -0.4288 0.9363 0.7132
C 0.5457 0.6522 0.0624
C 1.6930 0.2488 -0.7477
N 1.5258 -1.0324 -1.4289
C 0.5381 -1.7394 -1.3481
N -0.4534 -2.4545 -1.4552
H -1.3159 1.7894 2.4218
H -2.2624 1.9484 0.9409
H -2.1669 0.3920 1.7636
H 1.8964 0.9977 -1.5117
H 2.5855 0.1776 -0.1279
H -0.5515 -3.2028 -0.7836

CP(C)/C=C/[C@@H](O)OC(F)(F)F:

conformer,shape,relative energy (kJ/mol)
1,C1-P2-C4-C5 127°; C4-C5-C6-O7 8°; C5-C6-O7-H22 -172°; C5-C6-O8-C9 150°; C6-O8-C9-F10 52°,0.00
2,C1-P2-C4-C5 129°; C4-C5-C6-O7 -126°; C5-C6-O7-H22 49°; C5-C6-O8-C9 147°; C6-O8-C9-F10 -64°,1.00
3,C1-P2-C4-C5 129°; C4-C5-C6-O7 16°; C5-C6-O7-H22 52°; C5-C6-O8-C9 148°; C6-O8-C9-F10 -63°,1.11